# Bonds broken and formed (computed, isolated molecules, 298.15 K, bond dissociation enthalpies in kJ/mol, ±2 kJ/mol)

C#CCC(=O)N(C)CC(N)=O + N (ammonia) -> C#CCC(=O)N(C)CN + NC=O (formamide)
Broken: C-C in C#CCC(=O)N(C)CC(N)=O 345.9, N-H in N (ammonia) 448.6
Formed: C-N in C#CCC(=O)N(C)CN 346.9, C-H in NC=O (formamide) 392.6
ΔH = 794.5 - 739.5 = 55.0 kJ/mol

C#CCC(=O)N(C)CC=O + Cl (hydrogen chloride) -> C#CCC(=O)N(C)C(Cl)C=O + [H][H] (hydrogen)
Broken: C-H in C#CCC(=O)N(C)CC=O 350.0, Cl-H in Cl (hydrogen chloride) 431.1
Formed: C-Cl in C#CCC(=O)N(C)C(Cl)C=O 278.4, H-H in [H][H] (hydrogen) 435.4
ΔH = 781.1 - 713.8 = 67.3 kJ/mol